## Bond strengths, calculated (isolated molecules, 298.15 K, ±0.5 kcal/mol)

### CNC(=O)C(N)C(N)=O

bond  radicals formed              bond dissociation enthalpy (kcal/mol)
N-H   CNC(=O)C(N)C([NH])=O + [H]   114.1
N-H   C[N]C(=O)C(N)C(N)=O + [H]    110.8
C-N   CNC(=O)C(N)[C]=O + [NH2]     106.5
C-N   C[NH] + NC(=O)C(N)[C]=O      104.8
N-H   CNC(=O)C([NH])C(N)=O + [H]   101.2
C-N   [CH3] + [NH]C(=O)C(N)C(N)=O  97.5
C-H   [CH2]NC(=O)C(N)C(N)=O + [H]  93.4
C-N   CNC(=O)[CH]C(N)=O + [NH2]    84.1
C-H   CNC(=O)[C](N)C(N)=O + [H]    80.2
C-C   CNC(=O)[CH]N + N[C]=O        76.7
C-C   CN[C]=O + N[CH]C(N)=O        76.6

### CNC(=O)C(N)C1CO1

bond  radicals formed             bond dissociation enthalpy (kcal/mol)
N-H   C[N]C(=O)C(N)C1CO1 + [H]    110.8
C-H   CNC(=O)C(N)C1[CH]O1 + [H]   105.1
C-H   CNC(=O)C(N)[C]1CO1 + [H]    103.8
N-H   CNC(=O)C([NH])C1CO1 + [H]   100.6
C-N   C[NH] + NC([C]=O)C1CO1      98.9
C-N   [CH3] + [NH]C(=O)C(N)C1CO1  98.2
C-H   [CH2]NC(=O)C(N)C1CO1 + [H]  93.3
C-H   CNC(=O)[C](N)C1CO1 + [H]    82.2
C-N   CNC(=O)[CH]C1CO1 + [NH2]    82.1
C-C   CNC(=O)[CH]N + [CH]1CO1     81.1
C-C   CN[C]=O + N[CH]C1CO1        79.7

### CNC(=O)C(N)C=O

bond  radicals formed           bond dissociation enthalpy (kcal/mol)
N-H   C[N]C(=O)C(N)C=O + [H]    112.5
N-H   CNC(=O)C([NH])C=O + [H]   101.9
C-N   C[NH] + NC([C]=O)C=O      101.9
C-N   [CH3] + [NH]C(=O)C(N)C=O  100.3
C-H   CNC(=O)C(N)[C]=O + [H]    93.5
C-H   [CH2]NC(=O)C(N)C=O + [H]  93.4
C-N   CNC(=O)[CH]C=O + [NH2]    79.3
C-H   CNC(=O)[C](N)C=O + [H]    76.8
C-C   CNC(=O)[CH]N + [CH]=O     69.3
C-C   CN[C]=O + N[CH]C=O        66.3